Computed conformers (gas phase, atoms numbered as in the SMILES, hydrogens last, from a machine-learned potential, ±0.4 kJ/mol):

COc1cccc(/C=C/CC(N)=O)c1

conformer: shape | energy above the lowest (kJ/mol)
- 1: C1-O2-C3-C4 180°; C6-C7-C8-C9 -168°; C8-C9-C10-C11 -110°; C9-C10-C11-N12 27°; C10-C11-N12-H25 0° | 0.00
- 2: C1-O2-C3-C4 0°; C6-C7-C8-C9 -13°; C8-C9-C10-C11 -111°; C9-C10-C11-N12 29°; C10-C11-N12-H25 178° | 0.45

COc1cccc(/C=C\CC(N)=O)c1

- 1: C1-O2-C3-C4 178°; C6-C7-C8-C9 -159°; C8-C9-C10-C11 53°; C9-C10-C11-N12 30°; C10-C11-N12-H25 -21° | 0.00
- 2: C1-O2-C3-C4 -179°; C6-C7-C8-C9 -142°; C8-C9-C10-C11 -105°; C9-C10-C11-N12 -87°; C10-C11-N12-H25 -1° | 0.09
- 3: C1-O2-C3-C4 1°; C6-C7-C8-C9 37°; C8-C9-C10-C11 -103°; C9-C10-C11-N12 16°; C10-C11-N12-H25 178° | 4.48
- 4: C1-O2-C3-C4 1°; C6-C7-C8-C9 -121°; C8-C9-C10-C11 96°; C9-C10-C11-N12 -80°; C10-C11-N12-H25 13° | 7.91
- 5: C1-O2-C3-C4 0°; C6-C7-C8-C9 60°; C8-C9-C10-C11 96°; C9-C10-C11-N12 -81°; C10-C11-N12-H25 13° | 7.94